# Reaction thermochemistry (computed, gas phase, 298.15 K, from a machine-learned potential, ±3 kJ/mol)

reaction	heat of reaction (kJ/mol)	ΔG (kJ/mol)
CC(=O)Nc1cc(F)n[nH]1 + chlorine, ClCl -> O=C(CCl)Nc1cc(F)n[nH]1 + hydrogen chloride, Cl	-109	-105
CC(=O)Nc1cc(N)n[nH]1 + methane, C -> ethane, CC + Nc1cc(NC=O)[nH]n1	39	38
CC(=O)Nc1cc(O)n[nH]1 + nitric acid, O[N+](=O)[O-] -> CC(=O)Nc1[nH]nc(O)c1[N+](=O)[O-] + water, O	-145	-136
CC(=O)Nc1cc(OC(F)(F)F)[nH]n1 + chlorine, ClCl -> CC(=O)Nc1n[nH]c(OC(F)(F)F)c1Cl + hydrogen chloride, Cl	-90	-85
CC(=O)Nc1cc(S)[nH]n1 + nitric acid, O[N+](=O)[O-] -> CC(=O)Nc1n[nH]c(S)c1[N+](=O)[O-] + water, O	-113	-101
CC(=O)Nc1cc[nH]n1 + chlorine, ClCl -> CC(=O)Nc1cc(Cl)[nH]n1 + hydrogen chloride, Cl	-110	-108
CC(=O)Nc1ccn[nH]1 + nitric acid, O[N+](=O)[O-] -> CC(=O)Nc1cc([N+](=O)[O-])n[nH]1 + water, O	-113	-108
CC(=O)Oc1cc(C(C)(C)C)n[nH]1 + chlorine, ClCl -> CC(C)(C)c1cc(OC(=O)CCl)[nH]n1 + hydrogen chloride, Cl	-92	-88
CC(=O)Oc1cc(C(N)=O)[nH]n1 + chlorine, ClCl -> NC(=O)c1cc(OC(=O)CCl)n[nH]1 + hydrogen chloride, Cl	-94	-90
CC(=O)Oc1cc(Cc2ccccc2)n[nH]1 + methane, C -> ethane, CC + O=COc1cc(Cc2ccccc2)n[nH]1	45	44
CC(=O)Oc1cc(F)n[nH]1 + nitric acid, O[N+](=O)[O-] -> CC(=O)Oc1[nH]nc(F)c1[N+](=O)[O-] + water, O	-92	-86
CC(=O)Oc1cc(OC(F)(F)F)n[nH]1 + chlorine, ClCl -> O=C(CCl)Oc1cc(OC(F)(F)F)n[nH]1 + hydrogen chloride, Cl	-90	-86